Computed reaction enthalpies from bond strengths (isolated molecules, 298.15 K, bond dissociation enthalpies in kJ/mol, ±3 kJ/mol):

CC(C)(C)C(N)C(=O)NCc1ccc(F)cc1 + hydrogen chloride, Cl → CC(C)(C)C(N)C(=O)NCc1ccc(F)c(Cl)c1 + hydrogen, [H][H]: ΔH 80.5 kJ/mol
  broken: C-H in CC(C)(C)C(N)C(=O)NCc1ccc(F)cc1 480.9, Cl-H in hydrogen chloride, Cl 431.1
  formed: C-Cl in CC(C)(C)C(N)C(=O)NCc1ccc(F)c(Cl)c1 396.1, H-H in hydrogen, [H][H] 435.4